Computed vibrations of N#Cc1cccnc1Cc1ccccc1, C13H10N2 (gas phase, harmonic)

Harmonic vibrations (cm^-1): 22, 52, 56, 121, 137, 189, 250, 268, 385, 385, 410, 450, 471, 495, 555, 566, 593, 622, 629, 711, 722, 757, 785, 816, 848, 863, 878, 929, 945, 975, 992, 1003, 1007, 1019, 1051, 1072, 1098, 1115, 1171, 1179, 1196, 1202, 1224, 1252, 1268, 1308, 1331, 1342, 1370, 1468, 1485, 1489, 1490, 1533, 1610, 1631, 1634, 1653, 2278, 3068, 3125, 3176, 3180, 3180, 3188, 3197, 3204, 3207, 3222
Zero-point energy: 5.338 eV
Entropy at 298.15 K (vibrations below 60 cm^-1 counted as 60): 456.8 J/(mol K)
Rotational constants (GHz): 1.040, 0.454, 0.360